Distorted molecules, computed positions (Å) and forces (eV/Å, ±0.009). Atoms in the order of the SMILES, hydrogens last

## CN(Cc1ccccc1)C(=O)CS(C)(=O)=O

Energy above the relaxed shape: 1.02 eV

{"atoms": ["C", "N", "C", "C", "C", "C", "C", "C", "C", "C", "O", "C", "S", "C", "O", "O", "H", "H", "H", "H", "H", "H", "H", "H", "H", "H", "H", "H", "H", "H", "H"],
 "positions": [[0.57, 1.84, -0.92], [1.16, 0.56, -0.56], [1.01, -0.54, -1.5], [-0.43, -0.95, -1.7], [-1.35, -0.87, -0.65], [-2.66, -1.29, -0.84], [-3.06, -1.8, -2.07], [-2.15, -1.88, -3.12], [-0.84, -1.45, -2.93], [1.74, 0.31, 0.64], [2.16, -0.79, 0.98], [1.86, 1.47, 1.61], [0.55, 1.42, 2.82], [0.88, -0.03, 3.76], [0.7, 2.56, 3.66], [-0.69, 1.21, 2.11], [1.33, 2.59, -1.11], [0.0, 1.69, -1.83], [-0.12, 2.18, -0.15], [1.44, -0.23, -2.46], [1.6, -1.37, -1.12], [-1.04, -0.47, 0.31], [-3.36, -1.22, -0.02], [-4.09, -2.12, -2.21], [-2.46, -2.26, -4.08], [-0.13, -1.51, -3.75], [1.74, 2.75, 1.03], [2.8, 1.39, 2.14], [0.94, -0.89, 3.09], [0.05, -0.12, 4.46], [1.82, 0.11, 4.3]],
 "forces": [[-0.09, -0.02, -0.05], [0.0, 0.02, 0.02], [-0.01, 0.01, -0.02], [-0.03, 0.0, 0.03], [0.03, -0.02, -0.06], [-0.02, 0.0, 0.02], [-0.04, 0.0, 0.03], [0.01, 0.0, -0.07], [-0.01, -0.01, 0.03], [-0.08, 0.22, -0.27], [0.02, 0.07, 0.11], [-0.29, 3.47, -1.55], [-0.09, 0.37, -0.19], [0.06, -0.04, -0.04], [-0.02, -0.07, 0.04], [0.04, -0.02, 0.05], [0.0, -0.01, -0.01], [0.01, -0.02, -0.01], [0.01, -0.01, -0.03], [0.0, 0.0, 0.0], [0.01, -0.02, 0.0], [0.0, 0.01, 0.02], [0.0, 0.0, -0.01], [0.02, 0.0, 0.0], [0.01, 0.0, 0.02], [0.01, 0.01, -0.01], [0.4, -4.17, 2.0], [0.04, 0.22, -0.09], [0.0, 0.0, 0.01], [-0.01, 0.01, 0.0], [0.0, 0.0, 0.0]]}

Bond to hydrogen, length, relaxed length, force on H away from its neighbour:
C1–H17 1.08 1.08 -0.01
C1–H18 1.08 1.08 0.01
C1–H19 1.09 1.09 -0.03
C3–H20 1.10 1.10 0.00
C3–H21 1.09 1.09 0.02
C5–H22 1.09 1.09 0.02
C6–H23 1.08 1.08 -0.01
C7–H24 1.09 1.09 -0.02
C8–H25 1.08 1.08 -0.02
C9–H26 1.09 1.09 0.01
C12–H27 1.41 1.09 -4.64
C12–H28 1.08 1.08 -0.03
C14–H29 1.09 1.09 -0.01
C14–H30 1.09 1.09 0.01
C14–H31 1.09 1.09 0.00

## O=C(O)OCc1cccs1

Energy above the relaxed shape: 0.16 eV

{"atoms": ["O", "C", "O", "O", "C", "C", "C", "C", "C", "S", "H", "H", "H", "H", "H", "H"],
 "positions": [[1.31, 0.57, -1.98], [0.42, -0.11, -2.34], [0.49, -1.12, -3.23], [-0.81, -0.11, -1.85], [-1.05, 0.86, -0.79], [-0.61, 0.29, 0.52], [0.58, 0.41, 1.11], [0.66, -0.22, 2.39], [-0.53, -0.81, 2.75], [-1.7, -0.62, 1.5], [1.4, -1.09, -3.55], [-2.09, 0.98, -0.83], [-0.53, 1.76, -1.03], [1.45, 0.93, 0.66], [1.54, -0.3, 2.98], [-0.75, -1.4, 3.61]],
 "forces": [[1.53, 1.28, 0.15], [-1.1, -1.67, 0.12], [0.58, 0.36, -0.31], [-0.68, 0.21, -0.15], [0.82, -1.45, -0.02], [-1.16, 0.25, -0.46], [2.32, 0.46, 0.56], [-0.58, -0.27, -0.2], [0.17, 0.29, -0.96], [-0.16, -0.01, 0.27], [-0.36, -0.12, 0.06], [-1.18, 0.36, 0.06], [0.35, 0.67, -0.03], [-0.84, -0.32, 0.24], [0.4, 0.16, 0.26], [-0.11, -0.2, 0.39]]}

Bond to hydrogen, length, relaxed length, force on H away from its neighbour:
O3–H11 0.97 0.96 -0.36
C5–H12 1.05 1.09 1.21
C5–H13 1.07 1.08 0.74
C7–H14 1.11 1.08 -0.91
C8–H15 1.06 1.07 0.46
C9–H16 1.07 1.07 0.45

## O=P(O)(O)OC[C@@H]1CO1

Energy above the relaxed shape: 0.14 eV

{"atoms": ["O", "P", "O", "O", "O", "C", "C", "C", "O", "H", "H", "H", "H", "H", "H", "H"],
 "positions": [[0.26, -2.16, 1.52], [0.67, -0.78, 1.49], [-0.32, 0.3, 2.04], [1.98, -0.43, 2.27], [1.02, -0.27, -0.02], [0.19, -0.72, -1.05], [-0.89, 0.28, -1.4], [-0.8, 1.69, -1.08], [-1.6, 0.83, -0.29], [-0.95, 0.54, 1.37], [2.46, -1.22, 2.47], [-0.22, -1.71, -0.83], [0.86, -0.87, -1.92], [-1.51, 0.0, -2.21], [0.1, 2.0, -0.55], [-1.3, 2.45, -1.65]],
 "forces": [[-0.16, -0.51, 0.12], [0.1, 0.82, -1.23], [0.83, -0.36, 0.73], [-0.23, 0.62, 0.01], [-0.11, -0.03, 1.66], [0.45, -0.35, -1.16], [0.98, -0.27, 0.71], [1.42, 0.63, 0.17], [-1.09, -0.31, 0.55], [-0.71, 0.31, -0.7], [0.42, -0.57, 0.18], [-0.27, 0.16, 0.16], [-0.4, 0.21, 0.06], [-0.85, -0.41, -0.97], [-0.15, 0.13, -0.23], [-0.25, -0.07, -0.06]]}

Bond to hydrogen, length, relaxed length, force on H away from its neighbour:
O3–H10 0.95 0.98 1.04
O4–H11 0.95 0.96 0.73
C6–H12 1.09 1.09 -0.01
C6–H13 1.11 1.09 -0.32
C7–H14 1.06 1.09 1.35
C8–H15 1.09 1.09 -0.20
C8–H16 1.07 1.07 0.10

## CC(=O)N/C=C(\C)C#N

Energy above the relaxed shape: 0.39 eV

{"atoms": ["C", "C", "O", "N", "C", "C", "C", "C", "N", "H", "H", "H", "H", "H", "H", "H", "H"],
 "positions": [[3.03, 0.4, 0.15], [1.89, -0.51, 0.5], [2.0, -1.57, 1.06], [0.61, -0.03, 0.04], [-0.59, -0.76, 0.29], [-1.77, -0.33, -0.05], [-2.12, 0.91, -0.74], [-2.86, -1.19, 0.26], [-3.78, -1.81, 0.51], [3.86, -0.22, -0.08], [2.8, 1.13, -0.66], [3.26, 0.95, 1.05], [0.59, 0.82, -0.39], [-0.39, -1.63, 0.83], [-1.21, 1.55, -0.96], [-2.58, 0.72, -1.67], [-2.79, 1.52, -0.15]],
 "forces": [[-0.74, 0.5, -0.15], [-1.81, 0.52, -1.09], [-0.01, 0.03, 0.14], [0.52, -3.75, 2.14], [3.13, 2.04, -0.45], [-1.18, -0.64, 0.0], [1.51, 1.85, -0.22], [1.7, 1.43, -0.38], [-2.29, -1.65, 0.58], [0.65, -0.25, -0.29], [0.13, -0.55, 0.41], [0.24, 0.31, 0.33], [-0.15, 2.43, -1.27], [0.07, -1.51, 0.69], [-0.99, -0.71, 0.32], [-0.55, -0.21, -0.93], [-0.21, 0.16, 0.17]]}

Bond to hydrogen, length, relaxed length, force on H away from its neighbour:
C1–H10 1.06 1.08 0.72
C1–H11 1.11 1.08 -0.69
C1–H12 1.08 1.09 0.48
N4–H13 0.95 1.01 2.74
C5–H14 1.04 1.07 1.63
C7–H15 1.13 1.09 -1.26
C7–H16 1.05 1.09 1.10
C7–H17 1.08 1.09 0.31